Reaction enthalpies from bond strengths (computed, isolated molecules, 298.15 K, bond dissociation enthalpies in kcal/mol, ±0.6 kcal/mol):

COc1ccc2ccccc2n1 + hydrogen, [H][H] → methane, C + Oc1ccc2ccccc2n1
Broken: C-O in COc1ccc2ccccc2n1 74.4, H-H in hydrogen, [H][H] 104.1
Formed: C-H in methane, C 104.7, O-H in Oc1ccc2ccccc2n1 97.3
ΔH = 178.5 - 202.0 = -23.5 kcal/mol

COc1ccc2cccnc2c1 + chlorine, ClCl → COc1ccc2cccnc2c1Cl + hydrogen chloride, Cl
Broken: C-H in COc1ccc2cccnc2c1 115.3, Cl-Cl in chlorine, ClCl 57.8
Formed: C-Cl in COc1ccc2cccnc2c1Cl 93.6, H-Cl in hydrogen chloride, Cl 103.0
ΔH = 173.1 - 196.6 = -23.5 kcal/mol